**Enthalpies of homolysis (calculated, gas phase, 298.15 K, some bonds left out, machine-learned potential, ±0.5 kcal/mol)**

**O=CCNC(=O)CO**

bond: radicals formed | enthalpy of homolysis (kcal/mol)
C-C: formyl radical, [CH]=O + [CH2]NC(=O)CO | 78.0
C-N: [CH2]C=O + [NH]C(=O)CO | 90.5
C-N: [NH]CC=O + O=[C]CO | 99.9
C-C: O=[C]NCC=O + [CH2]O | 86.8
C-O: [CH2]C(=O)NCC=O + hydroxyl radical, [OH] | 91.7
C-H: O=[C]CNC(=O)CO + hydrogen atom, [H] | 91.8
C-H: O=C[CH]NC(=O)CO + hydrogen atom, [H] | 80.8
N-H: O=CC[N]C(=O)CO + hydrogen atom, [H] | 109.9
C-H: O=CCNC(=O)[CH]O + hydrogen atom, [H] | 84.8
O-H: [O]CC(=O)NCC=O + hydrogen atom, [H] | 106.2

**O=NOCC(=O)NCF**

N-O: [N]=O + [O]CC(=O)NCF | 39.9
C-O: [O]N=O + [CH2]C(=O)NCF | 55.1
C-C: [CH2]ON=O + O=[C]NCF | 85.3
C-N: O=[C]CON=O + [NH]CF | 97.9
C-N: [NH]C(=O)CON=O + [CH2]F | 103.6
C-F: [CH2]NC(=O)CON=O + fluorine atom, [F] | 108.7
N-H: O=NOCC(=O)[N]CF + hydrogen atom, [H] | 112.2
C-H: O=NOCC(=O)N[CH]F + hydrogen atom, [H] | 98.9

**[N-]=[N+]=NCC(=O)NCS**

C-N: [N]=[N+]=[N-] + [CH2]C(=O)NCS | 67.9
C-C: [CH2]N=[N+]=[N-] + O=[C]NCS | 80.0
C-N: [N-]=[N+]=NC[C]=O + [NH]CS | 98.2
C-N: [N-]=[N+]=NCC([NH])=O + [CH2]S | 92.6
C-S: [CH2]NC(=O)CN=[N+]=[N-] + sulfanyl radical, [SH] | 68.6
C-H: [N-]=[N+]=N[CH]C(=O)NCS + hydrogen atom, [H] | 85.9
N-H: [N-]=[N+]=NCC(=O)[N]CS + hydrogen atom, [H] | 108.8
C-H: [N-]=[N+]=NCC(=O)N[CH]S + hydrogen atom, [H] | 92.0
S-H: [N-]=[N+]=NCC(=O)NC[S] + hydrogen atom, [H] | 88.4

**C=C(C)CC(=O)NO**

C-C: C=[C]CC(=O)NO + methyl radical, [CH3] | 100.2
C-C: C=[C]C + [CH2]C(=O)NO | 94.9
C-N: C=C(C)C[C]=O + [NH]O | 78.5
N-O: C=C(C)CC([NH])=O + hydroxyl radical, [OH] | 71.3
C-H: [CH]=C(C)CC(=O)NO + hydrogen atom, [H] | 112.4
C-H: [CH2]C(=C)CC(=O)NO + hydrogen atom, [H] | 89.6
C-H: C=C(C)[CH]C(=O)NO + hydrogen atom, [H] | 84.8
N-H: C=C(C)CC(=O)[N]O + hydrogen atom, [H] | 85.8
O-H: C=C(C)CC(=O)N[O] + hydrogen atom, [H] | 78.9